Relaxed molecules, calculated positions (Å). Atoms in the order of the SMILES, hydrogens last

atom x y z
C1 -0.178 -1.684 1.507
C2 0.249 -0.463 0.727
C3 -0.330 0.810 1.313
O4 -0.062 1.955 0.515
O5 -0.218 -0.632 -0.626
P6 0.418 0.250 -1.780
O7 1.743 0.759 -1.449
O8 0.382 -0.683 -3.041
O9 -0.690 1.312 -2.148
H10 -1.262 -1.784 1.491
H11 0.260 -2.578 1.072
H12 0.152 -1.602 2.541
H13 1.338 -0.387 0.693
H14 0.060 0.943 2.325
H15 -1.416 0.729 1.368
H16 0.875 1.957 0.285
H17 -0.497 -0.784 -3.415
H18 -0.826 1.884 -1.376

Bonds of each atom but hydrogen, with their lengths:
C1: C2 1.510, H10 1.089, H11 1.086, H12 1.088
C2: C1 1.510, C3 1.516, O5 1.441, H13 1.092
C3: C2 1.516, O4 1.421, H14 1.093, H15 1.090
O4: C3 1.421, H16 0.965
O5: C2 1.441, P6 1.586
P6: O5 1.586, O7 1.457, O8 1.569, O9 1.578
O7: P6 1.457
O8: P6 1.569, H17 0.961
O9: P6 1.578, H18 0.970

Double bond: P6=O7

SMILES: C[C@H](CO)OP(=O)(O)O

---

atom x y z
C1 2.222 -1.303 0.626
C2 1.373 -0.781 1.515
C3 -0.017 -0.397 1.215
O4 -0.667 0.256 2.010
C5 -0.658 -0.807 -0.098
S6 -0.524 0.457 -1.355
C7 -1.452 1.805 -0.706
O8 0.854 0.846 -1.432
O9 -1.196 -0.044 -2.516
H10 1.943 -1.490 -0.400
H11 3.243 -1.524 0.903
H12 1.683 -0.558 2.527
H13 -0.203 -1.682 -0.556
H14 -1.718 -0.988 0.064
H15 -1.042 2.101 0.254
H16 -2.492 1.506 -0.613
H17 -1.346 2.603 -1.437

Bonds of each atom but hydrogen, with their lengths:
C1: C2 1.336, H10 1.080, H11 1.081
C2: C1 1.336, C3 1.473, H12 1.082
C3: C2 1.473, O4 1.217, C5 1.518
O4: C3 1.217
C5: C3 1.518, S6 1.788, H13 1.087, H14 1.087
S6: C5 1.788, C7 1.761, O8 1.434, O9 1.432
C7: S6 1.761, H15 1.085, H16 1.086, H17 1.087
O8: S6 1.434
O9: S6 1.432

Double bonds: C1=C2, C3=O4, S6=O8, S6=O9

SMILES: C=CC(=O)CS(C)(=O)=O

---

atom x y z
C1 -0.319 -2.557 -2.507
C2 0.511 -1.276 -2.625
C3 0.588 -0.807 -4.069
C4 -0.127 -0.225 -1.736
O5 -0.999 0.512 -2.143
C6 0.363 -0.166 -0.307
C7 -0.473 0.744 0.566
C8 0.079 0.903 1.959
O9 1.156 0.439 2.280
C10 -0.775 1.670 2.942
C11 -0.049 1.966 4.242
O12 0.271 0.787 4.950
H13 0.129 -3.349 -3.107
H14 -1.330 -2.379 -2.872
H15 -0.382 -2.910 -1.478
H16 1.515 -1.477 -2.242
H17 1.198 0.091 -4.165
H18 1.022 -1.586 -4.695
H19 -0.408 -0.574 -4.442
H20 0.404 -1.180 0.098
H21 1.402 0.169 -0.327
H22 -0.551 1.736 0.115
H23 -1.503 0.387 0.636
H24 -1.116 2.591 2.463
H25 -1.668 1.073 3.142
H26 -0.685 2.558 4.895
H27 0.853 2.548 4.032
H28 0.898 0.313 4.395

Bonds of each atom but hydrogen, with their lengths:
C1: C2 1.531, H13 1.090, H14 1.090, H15 1.090
C2: C1 1.531, C3 1.520, C4 1.517, H16 1.093
C3: C2 1.520, H17 1.090, H18 1.090, H19 1.089
C4: C2 1.517, O5 1.212, C6 1.512
O5: C4 1.212
C6: C4 1.512, C7 1.513, H20 1.093, H21 1.092
C7: C6 1.513, C8 1.507, H22 1.092, H23 1.092
C8: C7 1.507, O9 1.216, C10 1.511
O9: C8 1.216
C10: C8 1.511, C11 1.518, H24 1.093, H25 1.093
C11: C10 1.518, O12 1.412, H26 1.087, H27 1.094
O12: C11 1.412, H28 0.962

Double bonds: C4=O5, C8=O9

SMILES: CC(C)C(=O)CCC(=O)CCO

---

atom x y z
C1 0.429 -2.976 0.759
C2 0.921 -2.282 -0.264
C3 0.126 -1.311 -1.084
C4 0.183 -1.729 -2.563
C5 -0.652 -0.867 -3.399
N6 -1.325 -0.163 -4.023
C7 0.648 0.116 -0.906
C8 0.428 0.663 0.504
C9 0.967 2.066 0.601
C10 1.870 2.453 1.499
N11 -0.979 0.528 0.904
C12 -1.900 1.354 0.140
C13 -1.151 0.761 2.327
H14 -0.606 -2.868 1.058
H15 1.047 -3.657 1.326
H16 1.967 -2.395 -0.535
H17 -0.912 -1.343 -0.751
H18 -0.160 -2.757 -2.679
H19 1.208 -1.680 -2.934
H20 1.721 0.142 -1.116
H21 0.174 0.775 -1.637
H22 0.990 0.038 1.202
H23 0.584 2.788 -0.113
H24 2.274 1.755 2.222
H25 2.235 3.470 1.536
H26 -1.805 1.153 -0.926
H27 -1.759 2.431 0.306
H28 -2.917 1.103 0.435
H29 -0.935 1.796 2.625
H30 -2.181 0.533 2.601
H31 -0.490 0.099 2.887

Bonds of each atom but hydrogen, with their lengths:
C1: C2 1.330, H14 1.083, H15 1.080
C2: C1 1.330, C3 1.499, H16 1.086
C3: C2 1.499, C4 1.538, C7 1.530, H17 1.091
C4: C3 1.538, C5 1.463, H18 1.090, H19 1.091
C5: C4 1.463, N6 1.157
N6: C5 1.157
C7: C3 1.530, C8 1.528, H20 1.094, H21 1.092
C8: C7 1.528, C9 1.506, N11 1.469, H22 1.093
C9: C8 1.506, C10 1.331, H23 1.085
C10: C9 1.331, H24 1.083, H25 1.081
N11: C8 1.469, C12 1.454, C13 1.452
C12: N11 1.454, H26 1.089, H27 1.099, H28 1.088
C13: N11 1.452, H29 1.098, H30 1.090, H31 1.090

Double bonds: C1=C2, C9=C10
Triple bond: C5#N6

SMILES: C=C[C@H](CC#N)C[C@@H](C=C)N(C)C

---

atom x y z
O1 -2.209 1.036 -1.955
C2 -2.204 0.040 -1.275
O3 -3.282 -0.759 -1.148
C4 -1.060 -0.466 -0.487
C5 0.091 0.205 -0.503
C6 1.307 -0.207 0.254
O7 1.069 -1.429 0.915
C8 1.682 0.868 1.251
F9 2.842 0.466 1.903
H10 -3.978 -0.359 -1.684
H11 -1.186 -1.374 0.079
H12 0.160 1.108 -1.098
H13 2.139 -0.311 -0.454
H14 1.845 -1.622 1.445
H15 1.884 1.820 0.759
H16 0.900 0.982 1.999

Bonds of each atom but hydrogen, with their lengths:
O1: C2 1.206
C2: O1 1.206, O3 1.348, C4 1.478
O3: C2 1.348, H10 0.965
C4: C2 1.478, C5 1.332, H11 1.077
C5: C4 1.332, C6 1.490, H12 1.084
C6: C5 1.490, O7 1.410, C8 1.513, H13 1.097
O7: C6 1.410, H14 0.959
C8: C6 1.513, F9 1.390, H15 1.090, H16 1.088
F9: C8 1.390

Double bonds: O1=C2, C4=C5

SMILES: O=C(O)/C=C/[C@H](O)CF

---

atom x y z
C1 1.314 2.264 -0.470
C2 1.198 1.551 0.647
C3 0.394 0.283 0.790
N4 -0.099 -0.208 -0.488
C5 0.770 -0.808 -1.367
C6 0.437 -1.608 -2.399
B7 1.523 -2.170 -3.331
O8 1.258 -2.968 -4.418
O9 2.838 -1.877 -3.089
C10 -0.783 0.517 1.710
C11 -0.911 -0.162 2.914
C12 -2.018 0.092 3.719
N13 -2.984 0.952 3.398
C14 -2.852 1.600 2.235
C15 -1.783 1.425 1.370
H16 1.898 3.173 -0.484
H17 0.835 1.954 -1.388
H18 1.690 1.879 1.555
H19 1.035 -0.470 1.266
H20 -1.029 -0.592 -0.465
H21 1.811 -0.558 -1.201
H22 -0.615 -1.837 -2.549
H23 0.324 -3.131 -4.541
H24 3.410 -2.287 -3.742
H25 -0.165 -0.880 3.227
H26 -2.133 -0.424 4.663
H27 -3.643 2.297 1.990
H28 -1.721 1.991 0.450

Bonds of each atom but hydrogen, with their lengths:
C1: C2 1.330, H16 1.081, H17 1.081
C2: C1 1.330, C3 1.508, H18 1.084
C3: C2 1.508, N4 1.455, C10 1.512, H19 1.097
N4: C3 1.455, C5 1.374, H20 1.006
C5: N4 1.374, C6 1.348, H21 1.083
C6: C5 1.348, B7 1.537, H22 1.087
B7: C6 1.537, O8 1.374, O9 1.369
O8: B7 1.374, H23 0.956
O9: B7 1.369, H24 0.960
C10: C3 1.512, C11 1.388, C15 1.393
C11: C10 1.388, C12 1.392, H25 1.082
C12: C11 1.392, N13 1.333, H26 1.082
N13: C12 1.333, C14 1.338
C14: N13 1.338, C15 1.386, H27 1.082
C15: C10 1.393, C14 1.386, H28 1.082

Double bonds: C1=C2, C5=C6
Aromatic bonds: C10:C11, C10:C15, C11:C12, C12:N13, N13:C14, C14:C15

SMILES: C=C[C@H](N/C=C/B(O)O)c1ccncc1

---

atom x y z
C1 0.678 -1.822 -3.201
C2 0.708 -1.912 -1.999
C3 0.711 -2.003 -0.546
C4 -0.469 -2.739 0.025
C5 -1.496 -3.200 -0.683
S6 0.873 -0.348 0.229
C7 -0.596 0.382 -0.354
C8 -0.979 1.623 -0.010
C9 -0.230 2.451 0.869
C10 0.422 3.139 1.620
C11 1.211 3.966 2.527
H12 0.673 -1.739 -4.259
H13 1.630 -2.497 -0.222
H14 -0.444 -2.852 1.102
H15 -1.534 -3.089 -1.758
H16 -2.316 -3.707 -0.195
H17 -1.195 -0.217 -1.027
H18 -1.900 2.014 -0.421
H19 2.274 3.828 2.343
H20 0.973 5.019 2.393
H21 1.007 3.701 3.563

Bonds of each atom but hydrogen, with their lengths:
C1: C2 1.206, H12 1.061
C2: C1 1.206, C3 1.456
C3: C2 1.456, C4 1.503, S6 1.835, H13 1.093
C4: C3 1.503, C5 1.330, H14 1.083
C5: C4 1.330, H15 1.081, H16 1.081
S6: C3 1.835, C7 1.741
C7: S6 1.741, C8 1.344, H17 1.082
C8: C7 1.344, C9 1.421, H18 1.082
C9: C8 1.421, C10 1.209
C10: C9 1.209, C11 1.459
C11: C10 1.459, H19 1.088, H20 1.088, H21 1.089

Double bonds: C4=C5, C7=C8
Triple bonds: C1#C2, C9#C10

SMILES: C#C[C@H](C=C)S/C=C\C#CC

---

atom x y z
O1 -1.483 -1.180 -1.328
C2 -1.052 -1.821 -0.396
O3 -1.445 -3.071 -0.105
N4 -0.118 -1.407 0.510
C5 0.523 -0.173 0.564
S6 1.605 0.101 1.795
N7 0.207 0.701 -0.388
C8 0.799 2.026 -0.415
O9 0.343 2.847 0.617
H10 -2.102 -3.309 -0.769
H11 0.135 -2.041 1.250
H12 -0.522 0.439 -1.040
H13 1.881 1.904 -0.375
H14 0.505 2.489 -1.351
H15 0.728 2.495 1.430

Bonds of each atom but hydrogen, with their lengths:
O1: C2 1.210
C2: O1 1.210, O3 1.342, N4 1.365
O3: C2 1.342, H10 0.964
N4: C2 1.365, C5 1.392, H11 1.007
C5: N4 1.392, S6 1.662, N7 1.330
S6: C5 1.662
N7: C5 1.330, C8 1.451, H12 1.013
C8: N7 1.451, O9 1.395, H13 1.090, H14 1.085
O9: C8 1.395, H15 0.966

Double bonds: O1=C2, C5=S6

SMILES: O=C(O)NC(=S)NCO